Calculated conformers (isolated molecules, atoms numbered as in the SMILES, hydrogens last, machine-learned potential, ±0.1 kcal/mol):

**O=S(=O)(Nc1nc2ccccc2s1)c1cccnc1**

| conformer | shape | relative energy (kcal/mol) |
| --- | --- | --- |
| 1 | O1-S2-N4-C5 -51°; S2-N4-C5-N6 -143°; O1-S2-C14-C15 20° | 0.00 |
| 2 | O1-S2-N4-C5 -177°; S2-N4-C5-N6 146°; O1-S2-C14-C15 -153° | 0.02 |
| 3 | O1-S2-N4-C5 -53°; S2-N4-C5-N6 -4°; O1-S2-C14-C15 -160° | 2.27 |
| 4 | O1-S2-N4-C5 -41°; S2-N4-C5-N6 -22°; O1-S2-C14-C15 -156° | 2.35 |

**O=S(=O)(Nc1nc[nH]n1)C1CCCCC1**

| conformer | shape | relative energy (kcal/mol) |
| --- | --- | --- |
| 1 | O1-S2-N4-C5 31°; S2-N4-C5-N6 51°; O1-S2-C10-C11 -177°; S2 on C10 equatorial | 0.00 |
| 2 | O1-S2-N4-C5 -141°; S2-N4-C5-N6 129°; O1-S2-C10-C11 -48°; S2 on C10 equatorial | 1.42 |
| 3 | O1-S2-N4-C5 9°; S2-N4-C5-N6 -128°; O1-S2-C10-C11 69°; S2 on C10 equatorial | 1.57 |
| 4 | O1-S2-N4-C5 29°; S2-N4-C5-N6 52°; O1-S2-C10-C11 55°; S2 on C10 axial | 1.61 |
| 5 | O1-S2-N4-C5 -142°; S2-N4-C5-N6 130°; O1-S2-C10-C11 64°; S2 on C10 axial | 2.73 |

**O=S(=O)(Nc1nc[nH]n1)[C@H]1CCCc2ncccc21**

| conformer | shape | relative energy (kcal/mol) |
| --- | --- | --- |
| 1 | O1-S2-N4-C5 162°; S2-N4-C5-N6 -138°; O1-S2-C10-C11 -77° | 0.00 |
| 2 | O1-S2-N4-C5 -30°; S2-N4-C5-N6 137°; O1-S2-C10-C11 176° | 0.16 |
| 3 | O1-S2-N4-C5 58°; S2-N4-C5-N6 134°; O1-S2-C10-C11 176° | 0.39 |
| 4 | O1-S2-N4-C5 -32°; S2-N4-C5-N6 -49°; O1-S2-C10-C11 167° | 0.77 |
| 5 | O1-S2-N4-C5 10°; S2-N4-C5-N6 -131°; O1-S2-C10-C11 -60° | 1.00 |

**O=S(=O)(Nc1nc[nH]n1)c1ccccn1**

| conformer | shape | relative energy (kcal/mol) |
| --- | --- | --- |
| 1 | O1-S2-N4-C5 167°; S2-N4-C5-N6 -166°; O1-S2-C10-C11 118° | 0.00 |
| 2 | O1-S2-N4-C5 168°; S2-N4-C5-N6 10°; O1-S2-C10-C11 117° | 0.39 |
| 3 | O1-S2-N4-C5 -25°; S2-N4-C5-N6 -19°; O1-S2-C10-C11 -98° | 4.28 |